Computed enthalpies of homolysis (gas phase, 298.15 K, machine-learned potential, ±0.6 kcal/mol)

**N#CCOC(=O)c1cccc(S)c1**

bond: radicals formed; enthalpy of homolysis (kcal/mol)
C-O: [CH2]C#N + [O]C(=O)c1cccc(S)c1; 76.7
S-H: N#CCOC(=O)c1cccc([S])c1 + [H]; 81.6
C-S: N#CCOC(=O)c1c[c]ccc1 + [SH]; 87.9
C-H: N#C[CH]OC(=O)c1cccc(S)c1 + [H]; 90.3
C-O: N#CC[O] + O=[C]c1cccc(S)c1; 100.7
C-C: N#CCO[C]=O + Sc1c[c]ccc1; 109.6
C-H: N#CCOC(=O)c1cc[c]c(S)c1 + [H]; 113.3
C-H: N#CCOC(=O)c1c[c]cc(S)c1 + [H]; 113.3
C-H: N#CCOC(=O)c1[c]c(S)ccc1 + [H]; 114.0
C-C: [C]#N + [CH2]OC(=O)c1cccc(S)c1; 114.0
C-H: N#CCOC(=O)c1[c]ccc(S)c1 + [H]; 114.7

**CC(C)c1ncccc1C1CC1**

C-C: [CH3] + C[CH]c1ncccc1C1CC1; 76.6
C-H: C[C](C)c1ncccc1C1CC1 + [H]; 90.4
C-C: C[CH]C + [c]1ncccc1C1CC1; 95.2
C-H: CC(C)c1ncccc1[C]1CC1 + [H]; 97.4
C-H: [CH2]C(C)c1ncccc1C1CC1 + [H]; 102.4
C-H: CC(C)c1n[c]ccc1C1CC1 + [H]; 106.9
C-H: CC(C)c1ncccc1C1[CH]C1 + [H]; 108.9
C-C: CC(C)c1[c]cccn1 + [CH]1CC1; 111.4
C-H: CC(C)c1ncc[c]c1C1CC1 + [H]; 111.6
C-H: CC(C)c1nc[c]cc1C1CC1 + [H]; 113.1

**CC(=O)N1CC(Br)CC1=O**

C-Br: CC(=O)N1C[CH]CC1=O + [Br]; 67.9
C-H: CC(=O)N1[CH]C(Br)CC1=O + [H]; 91.5
C-C: [CH3] + O=[C]N1CC(Br)CC1=O; 91.9
C-H: CC(=O)N1CC(Br)[CH]C1=O + [H]; 93.6
C-H: CC(=O)N1C[C](Br)CC1=O + [H]; 97.3
C-H: [CH2]C(=O)N1CC(Br)CC1=O + [H]; 97.9
C-N: C[C]=O + O=C1CC(Br)C[N]1; 99.9

**CSCC=CCC(N)=O**

C-S: C[S] + [CH2]C=CCC(N)=O; 59.2
C-C: [CH2]C=CCSC + N[C]=O; 72.5
C-S: [CH3] + NC(=O)CC=CC[S]; 74.6
C-H: CSCC=C[CH]C(N)=O + [H]; 81.5
C-H: CS[CH]C=CCC(N)=O + [H]; 82.0
C-H: [CH2]SCC=CCC(N)=O + [H]; 92.9
C-C: [CH2]SC + [CH]=CCC(N)=O; 95.0
C-C: [CH]=CCSC + [CH2]C(N)=O; 98.2
C-N: CSCC=CC[C]=O + [NH2]; 98.6
C-H: CSC[C]=CCC(N)=O + [H]; 108.6
C-H: CSCC=[C]CC(N)=O + [H]; 108.9
N-H: CSCC=CCC([NH])=O + [H]; 111.9

**C=CC1CCC(=O)C(S(C)(=O)=O)C1**

C-S: C=CC1C[CH]C(=O)CC1 + C[S](=O)=O; 62.9
C-S: C=CC1CCC(=O)C([S](=O)=O)C1 + [CH3]; 73.5
C-H: C=C[C]1CCC(=O)C(S(C)(=O)=O)C1 + [H]; 84.7
C-H: C=CC1C[CH]C(=O)C(S(C)(=O)=O)C1 + [H]; 91.9
C-H: C=CC1CCC(=O)[C](S(C)(=O)=O)C1 + [H]; 94.4
C-H: C=CC1[CH]C(S(C)(=O)=O)C(=O)CC1 + [H]; 97.7
C-H: C=CC1[CH]CC(=O)C(S(C)(=O)=O)C1 + [H]; 99.3
C-C: [CH]=C + CS(=O)(=O)C1C[CH]CCC1=O; 100.3
C-H: [CH2]S(=O)(=O)C1CC(C=C)CCC1=O + [H]; 104.6
C-H: C=[C]C1CCC(=O)C(S(C)(=O)=O)C1 + [H]; 108.5
C-H: [CH]=CC1CCC(=O)C(S(C)(=O)=O)C1 + [H]; 111.0

**N#Cc1ccc(COCC2CO2)cc1**

C-O: [CH2]c1ccc(C#N)cc1 + [O]CC1CO1; 73.8
C-H: N#Cc1ccc([CH]OCC2CO2)cc1 + [H]; 83.6
C-O: N#Cc1ccc(C[O])cc1 + [CH2]C1CO1; 84.0
C-C: [CH2]OCc1ccc(C#N)cc1 + [CH]1CO1; 94.0
C-H: N#Cc1ccc(CO[CH]C2CO2)cc1 + [H]; 95.0
C-C: N#Cc1cc[c]cc1 + [CH2]OCC1CO1; 100.9
C-H: N#Cc1ccc(COC[C]2CO2)cc1 + [H]; 103.6
C-H: N#Cc1ccc(COCC2[CH]O2)cc1 + [H]; 104.0
C-H: N#Cc1c[c]c(COCC2CO2)cc1 + [H]; 114.2
C-H: N#Cc1[c]cc(COCC2CO2)cc1 + [H]; 114.4
C-C: [C]#N + [c]1ccc(COCC2CO2)cc1; 134.1